## Computed reaction enthalpies from bond strengths (gas phase, 298.15 K, bond dissociation enthalpies in kJ/mol, ±1.9 kJ/mol)

NCOC(=O)C[N+](=O)[O-] + C -> CC[N+](=O)[O-] + NCOC=O; broken C-C in NCOC(=O)C[N+](=O)[O-] 366.0, C-H in C 438.0; formed C-C in CC[N+](=O)[O-] 381.0, C-H in NCOC=O 409.2; ΔH 804.0 - 790.2 = 13.8 kJ/mol

O=C(CBr)OCBr + O -> OCBr + O=C(O)CBr; broken C-O in O=C(CBr)OCBr 363.1, O-H in O 496.4; formed C-O in OCBr 397.4, O-H in O=C(O)CBr 457.9; ΔH 859.5 - 855.3 = 4.2 kJ/mol

O=C(CBr)OCCl + N -> NBr + CC(=O)OCCl; broken Br-C in O=C(CBr)OCCl 260.5, N-H in N 448.6; formed Br-N in NBr 217.8, C-H in CC(=O)OCCl 405.6; ΔH 709.1 - 623.4 = 85.7 kJ/mol